# Computed enthalpies of isomers (isolated molecules, 298.15 K, from a machine-learned potential, ±0.01 eV)

## C6H12

isomer	relative enthalpy (eV)
isopropylcyclopropane, CC(C)C1CC1	0.993
C[C@H]1CC[C@@H]1C	0.870
methylcyclopentane, CC1CCCC1	0.174
cyclohexane, C1CCCCC1	0.000

## C7H13NS2

isomer,relative enthalpy (eV)
C[C@H]1CCS[C@@H]2SCN[C@@H]21,0.261
C[C@H]1CCS[C@@H]2SCN[C@H]21,0.148
C[C@H]1CCS[C@H]2SCN[C@@H]21,0.062
C[C@H]1CCS[C@H]2SCN[C@H]21,0.000

## C11H12BrN

isomer,relative enthalpy (eV)
Br[C@H]1CCC=C[C@H]1c1ccncc1,0.052
Br[C@H]1CCC=C[C@@H]1c1ccncc1,0.000